## Calculated isomers (isolated molecules, 298.15 K)

### C9H16FNS (±0.01 eV)

isomer: ΔH relative to the lowest isomer listed (eV)
- CS[C@@H]1CN[C@H]2CCCC[C@@]21F: 0.000
- CS[C@@H]1CN[C@@H]2CCCC[C@@]21F: 0.027
- CS[C@@H]1CN[C@H]2CCCC[C@]21F: 0.047
- CS[C@@H]1CN[C@@H]2CCCC[C@]21F: 0.050

### C11H12O4 (±0.03 eV)

- O=C(/C=C/[C@@H](O)Oc1ccccc1)CO: 0.000
- CC(=O)C[C@@H](O)/C=C/C(=O)c1ccco1: 0.155
- CC(=O)CC(=O)/C=C/[C@@H](O)c1ccco1: 0.388

### C15H24N2O3 (±0.04 eV)

- NC(=O)[C@@H]1CC[C@@]2(C(=O)NC3CCCC3)CCO[C@H]2C1: 0.000
- c1cc(CCOCO[C@@H]2CO[C@H]3CCCC[C@@H]3C2)[nH]n1: 2.054
- NC(=O)[C@@H]1C[C@@H]2CC[C@H]3COCCC[C@@]3(/C=N/O)[C@@H]2C1: 2.266
- CO[C@@H]1CCC[C@@H](OC[C@@H]2CCc3nc[nH]c32)CCO1: 2.452
- O=C[C@@H]1CC[C@@H]2C[C@H](/N=N/[C@@H]3CCCCCO3)CO[C@H]21: 3.256
- C=CC[C@@H]1[C@@H](C(=O)[C@@H]2CC[C@H]2C(C)=O)CN(C)[C@@H]1NO: 4.249

### C8H11NO3 (±0.01 eV)

- C#C[C@@H]1[C@@H](C(=O)O)CC[C@H]1NO: 0.000
- C#C[C@@H]1[C@H](NO)CC[C@H]1C(=O)O: 0.021
- C#C[C@H]1[C@@H](C(=O)O)CC[C@H]1NO: 0.058
- C#C[C@@H]1[C@@H](NO)CC[C@@H]1C(=O)O: 0.077

### C5H9NO2 (±0.008 eV)

- C/N=C/CCC(=O)O: 0.000
- C/N=C\CCC(=O)O: 0.215

### C7H13NS2 (±0.02 eV)

- C[C@@H]1CCS[C@@H]2SCN[C@@H]21: 0.000
- C1CS[C@@H]2NCSC[C@H]2C1: 0.031
- C=C[C@@H](SC)S/C=C\CN: 1.579
- CC#CCSSCN(C)C: 2.102

### C11H12O (±0.02 eV)

- C=Cc1ccc(CC(C)=O)cc1: 0.000
- C#CCc1ccc(CCO)cc1: 1.408
- C#CCc1ccc(COC)cc1: 1.908
- C#CCc1ccc(C2CCC2)o1: 2.616

### C21H17NO2 (±0.04 eV)

- N#Cc1cccc2cc(C[C@@H](Cc3ccccc3)C(=O)O)ccc12: 0.000
- NC(=O)c1ccc(C(=O)c2ccccc2Cc2ccccc2)cc1: 0.136
- C=Cc1ccc2ccc(/N=C/c3ccccc3)cc2c1C(=O)OC: 1.386